Tautomeric equilibria (computed, isolated molecules, 298.15 K, from a machine-learned potential, ±0.018 eV)

{"tautomer_a": "Cc1nccc(C#N)n1", "tautomer_b": "C=C1N=CC=C(C#N)N1", "delta_h_a_to_b_ev": 1.065, "delta_g_a_to_b_ev": 1.070}
{"tautomer_a": "Cc1nccc(C#N)n1", "tautomer_b": "C=C1N=C(C#N)C=CN1", "delta_h_a_to_b_ev": 1.006, "delta_g_a_to_b_ev": 1.017}
{"tautomer_a": "Cc1nccc(O)n1", "tautomer_b": "C=C1NC=CC(=O)N1", "delta_h_a_to_b_ev": 0.612, "delta_g_a_to_b_ev": 0.615}
{"tautomer_a": "Cc1nccc(O)n1", "tautomer_b": "C=C1N=C(O)C=CN1", "delta_h_a_to_b_ev": 0.967, "delta_g_a_to_b_ev": 0.985}
{"tautomer_a": "Cc1nccc(O)n1", "tautomer_b": "C=C1N=CC=C(O)N1", "delta_h_a_to_b_ev": 1.308, "delta_g_a_to_b_ev": 1.312}
{"tautomer_a": "N#Cc1nccc(N)n1", "tautomer_b": "N#Cc1nc(=N)cc[nH]1", "delta_h_a_to_b_ev": 0.846, "delta_g_a_to_b_ev": 0.836}
{"tautomer_a": "N#Cc1nccc(N)n1", "tautomer_b": "N#Cc1nccc(=N)[nH]1", "delta_h_a_to_b_ev": 0.661, "delta_g_a_to_b_ev": 0.665}
{"tautomer_a": "NCc1ccnc(N)n1", "tautomer_b": "N=c1nccc(CN)[nH]1", "delta_h_a_to_b_ev": 0.679, "delta_g_a_to_b_ev": 0.685}
{"tautomer_a": "NCc1ccnc(N)n1", "tautomer_b": "N=c1nc(CN)cc[nH]1", "delta_h_a_to_b_ev": 0.683, "delta_g_a_to_b_ev": 0.668}
{"tautomer_a": "NCc1nccc(O)n1", "tautomer_b": "NCc1nc(=O)cc[nH]1", "delta_h_a_to_b_ev": 0.193, "delta_g_a_to_b_ev": 0.196}
{"tautomer_a": "NCc1nccc(O)n1", "tautomer_b": "NCc1nccc(=O)[nH]1", "delta_h_a_to_b_ev": -0.140, "delta_g_a_to_b_ev": -0.127}
{"tautomer_a": "Nc1ccnc(Br)n1", "tautomer_b": "N=c1cc[nH]c(Br)n1", "delta_h_a_to_b_ev": 0.735, "delta_g_a_to_b_ev": 0.726}
{"tautomer_a": "Nc1ccnc(Br)n1", "tautomer_b": "N=c1ccnc(Br)[nH]1", "delta_h_a_to_b_ev": 0.576, "delta_g_a_to_b_ev": 0.582}